Proton affinity by substituent, calculated (isolated molecules, 298.15 K, from a machine-learned potential, ±0.5 kcal/mol)

{"substituent": "propargyl", "molecule": "C#CCC(=O)CC(=O)O", "product": "C#CCC(=O)CC(O)=[OH+]", "proton_affinity_kcal_per_mol": 201.5}
{"substituent": "fluoro", "molecule": "O=C(O)CC(=O)F", "product": "O=C(F)CC(O)=[OH+]", "proton_affinity_kcal_per_mol": 188.8}
{"substituent": "hydroxymethyl", "molecule": "O=C(O)CC(=O)CO", "product": "O=C(CO)CC(O)=[OH+]", "proton_affinity_kcal_per_mol": 201.7}
{"substituent": "chloro", "molecule": "O=C(O)CC(=O)Cl", "product": "O=C(Cl)CC(O)=[OH+]", "proton_affinity_kcal_per_mol": 191.2}
{"substituent": "formyl", "molecule": "O=CC(=O)CC(=O)O", "product": "O=CC(=O)CC(O)=[OH+]", "proton_affinity_kcal_per_mol": 193.3}
{"substituent": "difluoromethyl", "molecule": "O=C(O)CC(=O)C(F)F", "product": "O=C(CC(O)=[OH+])C(F)F", "proton_affinity_kcal_per_mol": 193.1}
{"substituent": "bromo", "molecule": "O=C(O)CC(=O)Br", "product": "O=C(Br)CC(O)=[OH+]", "proton_affinity_kcal_per_mol": 191.2}
{"substituent": "hydroxy", "molecule": "O=C(O)CC(=O)O", "product": "O=C(O)CC(O)=[OH+]", "proton_affinity_kcal_per_mol": 199.2}
{"substituent": "H", "molecule": "O=CCC(=O)O", "product": "O=CCC(O)=[OH+]", "proton_affinity_kcal_per_mol": 196.5}
{"substituent": "carboxy", "molecule": "O=C(O)CC(=O)C(=O)O", "product": "O=C(O)C(=O)CC(O)=[OH+]", "proton_affinity_kcal_per_mol": 194.3}
{"substituent": "fluoromethyl", "molecule": "O=C(O)CC(=O)CF", "product": "O=C(CF)CC(O)=[OH+]", "proton_affinity_kcal_per_mol": 197.7}